Reaction enthalpies from bond strengths, calculated (gas phase, 298.15 K, bond dissociation enthalpies in kJ/mol, from a machine-learned potential, ±3 kJ/mol)

CC(=O)Nc1cccc(NC(=O)CN)c1 + Br (hydrogen bromide) → NBr + CC(=O)Nc1cccc(NC(C)=O)c1
Broken: N-C in CC(=O)Nc1cccc(NC(=O)CN)c1 354, Br-H in Br (hydrogen bromide) 365
Formed: N-Br in NBr 218, C-H in CC(=O)Nc1cccc(NC(C)=O)c1 409
ΔH = 719 - 627 = 92 kJ/mol